Electron affinities of radicals (calculated, gas phase, 298.15 K, from a machine-learned potential, ±1.7 kJ/mol)

radical: anion; electron affinity (kJ/mol)
- [NH]CC=CBr: [NH-]CC=CBr; 114.2